Bond dissociation enthalpy by substituent (calculated, gas phase, 298.15 K, from a machine-learned potential, ±0.4 kcal/mol)

{"substituent": "H", "molecule": "CSSCC(C)C", "product": "CS[S] + [CH2]C(C)C", "bond_dissociation_enthalpy_kcal_per_mol": 59.6}
{"substituent": "propynyl", "molecule": "CC#CCSSCC(C)C", "product": "CC#CCS[S] + [CH2]C(C)C", "bond_dissociation_enthalpy_kcal_per_mol": 60.4}
{"substituent": "2-thienyl", "molecule": "CC(C)CSSCc1cccs1", "product": "[CH2]C(C)C + [S]SCc1cccs1", "bond_dissociation_enthalpy_kcal_per_mol": 61.5}
{"substituent": "carboxy", "molecule": "CC(C)CSSCC(=O)O", "product": "[CH2]C(C)C + O=C(O)CS[S]", "bond_dissociation_enthalpy_kcal_per_mol": 62.1}
{"substituent": "4-nitrophenyl", "molecule": "CC(C)CSSCc1ccc([N+](=O)[O-])cc1", "product": "[CH2]C(C)C + O=[N+]([O-])c1ccc(CS[S])cc1", "bond_dissociation_enthalpy_kcal_per_mol": 62.3}
{"substituent": "methylsulfonyl", "molecule": "CC(C)CSSCS(C)(=O)=O", "product": "[CH2]C(C)C + CS(=O)(=O)CS[S]", "bond_dissociation_enthalpy_kcal_per_mol": 63.2}

{"substituent": "bromo", "molecule": "BrC1CCCC1 (bromocyclopentane)", "product": "BrC1[CH]CCC1 + [H]", "bond_dissociation_enthalpy_kcal_per_mol": 93.7}
{"substituent": "chloro", "molecule": "ClC1CCCC1 (chlorocyclopentane)", "product": "ClC1[CH]CCC1 + [H]", "bond_dissociation_enthalpy_kcal_per_mol": 95.7}
{"substituent": "tert-butyl", "molecule": "CC(C)(C)C1CCCC1 (tert-butylcyclopentane)", "product": "CC(C)(C)C1[CH]CCC1 + [H]", "bond_dissociation_enthalpy_kcal_per_mol": 95.7}
{"substituent": "mercapto", "molecule": "SC1CCCC1 (mercaptocyclopentane)", "product": "SC1[CH]CCC1 + [H]", "bond_dissociation_enthalpy_kcal_per_mol": 96.0}
{"substituent": "H", "molecule": "C1CCCC1 (cyclopentane)", "product": "[CH]1CCCC1 + [H]", "bond_dissociation_enthalpy_kcal_per_mol": 96.1}
{"substituent": "dimethylphosphoryl", "molecule": "CP(C)(=O)C1CCCC1", "product": "CP(C)(=O)C1[CH]CCC1 + [H]", "bond_dissociation_enthalpy_kcal_per_mol": 96.1}
{"substituent": "cyclopropyl", "molecule": "C1CCC(C2CC2)C1 (cyclopropylcyclopentane)", "product": "[CH]1CCCC1C1CC1 + [H]", "bond_dissociation_enthalpy_kcal_per_mol": 96.1}
{"substituent": "phenyl", "molecule": "c1ccc(C2CCCC2)cc1 (phenylcyclopentane)", "product": "[CH]1CCCC1c1ccccc1 + [H]", "bond_dissociation_enthalpy_kcal_per_mol": 96.1}
{"substituent": "dimethoxyphosphoryl", "molecule": "COP(=O)(OC)C1CCCC1", "product": "COP(=O)(OC)C1[CH]CCC1 + [H]", "bond_dissociation_enthalpy_kcal_per_mol": 96.2}
{"substituent": "hydroxymethyl", "molecule": "OCC1CCCC1 (hydroxymethylcyclopentane)", "product": "OCC1[CH]CCC1 + [H]", "bond_dissociation_enthalpy_kcal_per_mol": 96.3}
{"substituent": "ethyl", "molecule": "CCC1CCCC1 (ethylcyclopentane)", "product": "CCC1[CH]CCC1 + [H]", "bond_dissociation_enthalpy_kcal_per_mol": 96.3}
{"substituent": "isopropyl", "molecule": "CC(C)C1CCCC1 (isopropylcyclopentane)", "product": "CC(C)C1[CH]CCC1 + [H]", "bond_dissociation_enthalpy_kcal_per_mol": 96.4}
{"substituent": "phosphono", "molecule": "O=P(O)(O)C1CCCC1", "product": "O=P(O)(O)C1[CH]CCC1 + [H]", "bond_dissociation_enthalpy_kcal_per_mol": 96.4}
{"substituent": "aminomethyl", "molecule": "NCC1CCCC1 (aminomethylcyclopentane)", "product": "NCC1[CH]CCC1 + [H]", "bond_dissociation_enthalpy_kcal_per_mol": 96.4}
{"substituent": "azidocarbonyl", "molecule": "[N-]=[N+]=NC(=O)C1CCCC1", "product": "[N-]=[N+]=NC(=O)C1[CH]CCC1 + [H]", "bond_dissociation_enthalpy_kcal_per_mol": 96.5}
{"substituent": "acetamido", "molecule": "CC(=O)NC1CCCC1 (acetamidocyclopentane)", "product": "CC(=O)NC1[CH]CCC1 + [H]", "bond_dissociation_enthalpy_kcal_per_mol": 96.5}
{"substituent": "methyl", "molecule": "CC1CCCC1 (methylcyclopentane)", "product": "CC1[CH]CCC1 + [H]", "bond_dissociation_enthalpy_kcal_per_mol": 96.6}
{"substituent": "methoxycarbonyl", "molecule": "COC(=O)C1CCCC1 (methoxycarbonylcyclopentane)", "product": "COC(=O)C1[CH]CCC1 + [H]", "bond_dissociation_enthalpy_kcal_per_mol": 96.6}
{"substituent": "carbamoyl", "molecule": "NC(=O)C1CCCC1 (carbamoylcyclopentane)", "product": "NC(=O)C1[CH]CCC1 + [H]", "bond_dissociation_enthalpy_kcal_per_mol": 96.6}
{"substituent": "nitrooxy", "molecule": "O=[N+]([O-])OC1CCCC1", "product": "O=[N+]([O-])OC1[CH]CCC1 + [H]", "bond_dissociation_enthalpy_kcal_per_mol": 96.6}
{"substituent": "diazomethyl", "molecule": "[N-]=[N+]=CC1CCCC1", "product": "[N-]=[N+]=CC1[CH]CCC1 + [H]", "bond_dissociation_enthalpy_kcal_per_mol": 96.7}
{"substituent": "trifluoromethyl", "molecule": "FC(F)(F)C1CCCC1 (trifluoromethylcyclopentane)", "product": "FC(F)(F)C1[CH]CCC1 + [H]", "bond_dissociation_enthalpy_kcal_per_mol": 96.7}
{"substituent": "nitro", "molecule": "O=[N+]([O-])C1CCCC1 (nitrocyclopentane)", "product": "O=[N+]([O-])C1[CH]CCC1 + [H]", "bond_dissociation_enthalpy_kcal_per_mol": 96.9}
{"substituent": "methylperoxy", "molecule": "COOC1CCCC1", "product": "COOC1[CH]CCC1 + [H]", "bond_dissociation_enthalpy_kcal_per_mol": 96.9}
{"substituent": "benzyl", "molecule": "c1ccc(CC2CCCC2)cc1 (benzylcyclopentane)", "product": "[CH]1CCCC1Cc1ccccc1 + [H]", "bond_dissociation_enthalpy_kcal_per_mol": 97.0}
{"substituent": "hydroperoxy", "molecule": "OOC1CCCC1", "product": "OOC1[CH]CCC1 + [H]", "bond_dissociation_enthalpy_kcal_per_mol": 97.0}
{"substituent": "nitroamino", "molecule": "O=[N+]([O-])NC1CCCC1", "product": "O=[N+]([O-])NC1[CH]CCC1 + [H]", "bond_dissociation_enthalpy_kcal_per_mol": 97.0}
{"substituent": "nitrosooxy", "molecule": "O=NOC1CCCC1", "product": "O=NOC1[CH]CCC1 + [H]", "bond_dissociation_enthalpy_kcal_per_mol": 97.0}
{"substituent": "peroxycarboxy", "molecule": "O=C(OO)C1CCCC1", "product": "O=C(OO)C1[CH]CCC1 + [H]", "bond_dissociation_enthalpy_kcal_per_mol": 97.1}
{"substituent": "methylsulfonyl", "molecule": "CS(=O)(=O)C1CCCC1 (methylsulfonylcyclopentane)", "product": "CS(=O)(=O)C1[CH]CCC1 + [H]", "bond_dissociation_enthalpy_kcal_per_mol": 97.2}
{"substituent": "fluoro", "molecule": "FC1CCCC1 (fluorocyclopentane)", "product": "FC1[CH]CCC1 + [H]", "bond_dissociation_enthalpy_kcal_per_mol": 97.3}
{"substituent": "amino", "molecule": "NC1CCCC1 (aminocyclopentane)", "product": "NC1[CH]CCC1 + [H]", "bond_dissociation_enthalpy_kcal_per_mol": 97.3}
{"substituent": "methylsulfonyloxy", "molecule": "CS(=O)(=O)OC1CCCC1", "product": "CS(=O)(=O)OC1[CH]CCC1 + [H]", "bond_dissociation_enthalpy_kcal_per_mol": 97.4}
{"substituent": "dimethylamino", "molecule": "CN(C)C1CCCC1 (dimethylaminocyclopentane)", "product": "CN(C)C1[CH]CCC1 + [H]", "bond_dissociation_enthalpy_kcal_per_mol": 97.4}
{"substituent": "dimethoxyphosphoryloxy", "molecule": "COP(=O)(OC)OC1CCCC1", "product": "COP(=O)(OC)OC1[CH]CCC1 + [H]", "bond_dissociation_enthalpy_kcal_per_mol": 97.5}
{"substituent": "cyano", "molecule": "N#CC1CCCC1 (cyanocyclopentane)", "product": "N#CC1[CH]CCC1 + [H]", "bond_dissociation_enthalpy_kcal_per_mol": 97.5}
{"substituent": "ethynyl", "molecule": "C#CC1CCCC1 (ethynylcyclopentane)", "product": "C#CC1[CH]CCC1 + [H]", "bond_dissociation_enthalpy_kcal_per_mol": 97.6}
{"substituent": "acetoxy", "molecule": "CC(=O)OC1CCCC1 (acetoxycyclopentane)", "product": "CC(=O)OC1[CH]CCC1 + [H]", "bond_dissociation_enthalpy_kcal_per_mol": 97.8}
{"substituent": "phosphonooxy", "molecule": "O=P(O)(O)OC1CCCC1", "product": "O=P(O)(O)OC1[CH]CCC1 + [H]", "bond_dissociation_enthalpy_kcal_per_mol": 98.0}
{"substituent": "sulfooxy", "molecule": "O=S(=O)(O)OC1CCCC1", "product": "O=S(=O)(O)OC1[CH]CCC1 + [H]", "bond_dissociation_enthalpy_kcal_per_mol": 98.3}

{"substituent": "phenyl", "molecule": "C#Cc1cccc(Cc2ccccc2)c1", "product": "C#Cc1c[c]cc(Cc2ccccc2)c1 + [H]", "bond_dissociation_enthalpy_kcal_per_mol": 112.7}
{"substituent": "H", "molecule": "C#Cc1cccc(C)c1", "product": "C#Cc1c[c]cc(C)c1 + [H]", "bond_dissociation_enthalpy_kcal_per_mol": 112.7}
{"substituent": "allyl", "molecule": "C#Cc1cccc(CCC=C)c1", "product": "C#Cc1c[c]cc(CCC=C)c1 + [H]", "bond_dissociation_enthalpy_kcal_per_mol": 112.8}
{"substituent": "methoxymethyl", "molecule": "C#Cc1cccc(CCOC)c1", "product": "C#Cc1c[c]cc(CCOC)c1 + [H]", "bond_dissociation_enthalpy_kcal_per_mol": 112.8}
{"substituent": "carboxymethyl", "molecule": "C#Cc1cccc(CCC(=O)O)c1", "product": "C#Cc1c[c]cc(CCC(=O)O)c1 + [H]", "bond_dissociation_enthalpy_kcal_per_mol": 112.8}
{"substituent": "hydroxymethyl", "molecule": "C#Cc1cccc(CCO)c1", "product": "C#Cc1c[c]cc(CCO)c1 + [H]", "bond_dissociation_enthalpy_kcal_per_mol": 112.8}
{"substituent": "propargyl", "molecule": "C#CCCc1cccc(C#C)c1", "product": "C#CCCc1c[c]cc(C#C)c1 + [H]", "bond_dissociation_enthalpy_kcal_per_mol": 112.9}
{"substituent": "fluoromethyl", "molecule": "C#Cc1cccc(CCF)c1", "product": "C#Cc1c[c]cc(CCF)c1 + [H]", "bond_dissociation_enthalpy_kcal_per_mol": 113.0}
{"substituent": "chloromethyl", "molecule": "C#Cc1cccc(CCCl)c1", "product": "C#Cc1c[c]cc(CCCl)c1 + [H]", "bond_dissociation_enthalpy_kcal_per_mol": 113.0}
{"substituent": "carboxy", "molecule": "C#Cc1cccc(CC(=O)O)c1", "product": "C#Cc1c[c]cc(CC(=O)O)c1 + [H]", "bond_dissociation_enthalpy_kcal_per_mol": 113.0}
{"substituent": "formyl", "molecule": "C#Cc1cccc(CC=O)c1", "product": "C#Cc1c[c]cc(CC=O)c1 + [H]", "bond_dissociation_enthalpy_kcal_per_mol": 113.1}
{"substituent": "cyanomethyl", "molecule": "C#Cc1cccc(CCC#N)c1", "product": "C#Cc1c[c]cc(CCC#N)c1 + [H]", "bond_dissociation_enthalpy_kcal_per_mol": 113.1}